# Tautomeric equilibria, calculated (isolated molecules, 298.15 K, ±1.9 kJ/mol)

tautomer A	tautomer B	ΔH (A to B) (kJ/mol)	ΔG (A to B) (kJ/mol)	B at equilibrium (%)
O=[N+]([O-])C=CCC(F)(F)F	[O-][N+](O)=C=CCC(F)(F)F	158.4	155.6	<1